Enthalpies of isomers (computed, isolated molecules, 298.15 K)

C9H12O5 (±0.6 kcal/mol):

isomer: enthalpy above the lowest of these (kcal/mol)
C=C[C@H](O/C=C/C(=O)OC)C(=O)OC: 53.0
C=C[C@H](OC/C=C/C(=O)O)C(=O)OC: 48.3
C=C[C@H](OC/C=C/C(=O)OC)C(=O)O: 47.5
CC(=O)C[C@H]1COC(=O)[C@@H]1CC(=O)O: 0.0

C7H9F3O2S (±0.2 kcal/mol):

C=CO[C@H](/C=C\C(F)(F)F)[S@@](C)=O: 3.7
C=CO[C@H](/C=C\C(F)(F)F)[S@](C)=O: 3.4
C=CO[C@H](/C=C/C(F)(F)F)[S@](C)=O: 0.3
C=CO[C@H](/C=C/C(F)(F)F)[S@@](C)=O: 0.0

C7H13NO3 (±0.5 kcal/mol):

O=C(CCCO)NC[C@H]1CO1: 50.1
COCCC(=O)NCC(C)=O: 30.0
CCCNC(=O)CC(=O)OC: 12.1
CCCNC(=O)COC(C)=O: 11.4
CCCC(=O)NCCC(=O)O: 0.0

C10H9BF3NO2 (±0.3 kcal/mol):

OB(O)/N=C\C=C/c1ccc(C(F)(F)F)cc1: 4.4
OB(O)/N=C/C=C\c1ccc(C(F)(F)F)cc1: 3.3
OB(O)/N=C\C=C\c1ccc(C(F)(F)F)cc1: 1.0
OB(O)/N=C/C=C/c1ccc(C(F)(F)F)cc1: 0.0

C7H14O3Si (±0.2 kcal/mol):

CC(=O)O/C=C/O[Si](C)(C)C: 1.9
CC(=O)O/C=C\O[Si](C)(C)C: 0.0

C14H15NO (±0.3 kcal/mol):

C#CC/C=C/N[C@H](C=C)Oc1ccccc1: 0.4
C#CC/C=C\N[C@H](C=C)Oc1ccccc1: 0.0

C9H7NO3S (±0.6 kcal/mol):

CSc1ccc2cc([N+](=O)[O-])oc2c1: 79.8
CSc1cc2ccc([N+](=O)[O-])cc2o1: 73.5
CC(=O)Oc1cc(-c2cccs2)on1: 38.0
CC(=O)Oc1cc(-c2cccs2)no1: 37.7
CS(=O)(=O)c1ccc(C=O)c(C#N)c1: 26.8
CS(=O)(=O)c1cc(C#N)cc(C=O)c1: 25.9
O=C(O)N(c1ccco1)c1cccs1: 17.4
O=C(O)c1nc2cscc2cc1CO: 0.0

C17H27N3O (±0.3 kcal/mol):

C=C[C@H](C)c1c[nH]c(O[C@H]2CCCCC[C@H]3CCN[C@H]32)n1: 1.7
C=C[C@H](C)c1c[nH]c(O[C@H]2CCCCC[C@@H]3CCN[C@H]32)n1: 1.5
C=C[C@H](C)c1c[nH]c(O[C@H]2CCCCC[C@@H]3CCN[C@@H]32)n1: 0.8
C=C[C@H](C)c1c[nH]c(O[C@H]2CCCCC[C@H]3CCN[C@@H]32)n1: 0.0